## Geometry, computed (gas phase, Å, at the energy minimum)

35
C10H18BN3O3
B 2.36 2.88 0.85
C -0.22 -3.03 -0.40
H 0.17 -2.98 -1.43
O 2.12 4.04 1.49
H 0.89 -0.58 -0.84
H -1.94 1.54 -0.68
H -0.56 1.07 -1.67
C 1.37 2.44 -0.30
C -1.67 -2.60 -0.41
H -2.08 -2.77 0.59
H -1.61 -1.09 1.90
H -2.24 -3.24 -1.09
H 3.47 1.28 0.78
H -1.49 -1.04 -1.86
N 2.31 1.04 -2.27
C -0.91 1.17 -0.63
C -1.80 -1.14 -0.82
C -1.46 -0.11 1.45
H -2.84 -0.82 -0.76
O -0.17 -4.37 0.07
C -0.07 2.20 0.07
O 3.40 2.11 1.25
H 0.05 3.40 -1.58
C 1.88 1.67 -1.40
C -0.91 -0.21 0.03
C 0.60 -2.09 0.47
H 0.27 -2.21 1.51
H 0.74 -4.67 0.03
H -0.77 0.45 2.09
N 0.30 3.44 -0.60
H 1.39 4.50 1.04
H 1.66 -2.36 0.44
H -2.43 0.40 1.45
H -0.29 2.35 1.12
N 0.48 -0.69 0.08
SMILES: C[C@]1(C[C@@H]2N[C@@]2(C#N)B(O)O)CC[C@H](O)CN1

25
C7H14N2O2
H 0.55 -0.16 2.65
N 0.44 -0.49 1.70
C -0.27 -1.75 1.73
C -0.48 0.42 1.00
H 0.81 2.14 1.12
C -0.20 1.86 1.38
H 2.08 -1.65 -4.68
C 1.02 0.36 -1.09
C -0.39 0.19 -0.51
H -2.65 0.07 0.78
H 1.38 1.37 -0.89
H -0.01 -2.32 2.62
O 1.54 -0.89 -4.44
H -0.04 -2.34 0.84
H 1.70 -0.34 -0.61
H -2.11 0.42 2.44
C 1.03 0.13 -2.56
O -1.68 -1.47 1.72
H -0.75 -0.81 -0.75
C -1.84 -0.08 1.50
H 0.47 0.79 -3.22
H -0.89 2.53 0.87
N 1.68 -0.85 -3.05
H -1.08 0.89 -1.00
H -0.33 2.00 2.46
SMILES: C[C@]1(CC/C=N/O)COCN1

25
C7H14N2O2
C -1.07 -2.31 -1.38
H 0.15 0.34 3.63
H -0.94 -1.43 -4.21
O -0.60 -1.34 -3.31
H 2.30 1.79 0.16
H 1.69 0.54 2.02
C 1.62 1.15 -0.40
H 0.83 -1.37 -1.39
H 0.34 -2.00 0.18
H -1.13 2.32 0.39
H -1.47 -0.25 0.29
N 0.86 0.08 1.67
C -0.57 -0.11 -0.32
H 2.17 0.27 -0.73
H -1.67 -3.00 -0.80
C 0.42 0.77 0.45
H 1.30 1.69 -1.29
H 0.39 2.82 1.17
C -0.31 1.99 1.02
H -0.88 0.42 -1.22
C -0.01 -1.49 -0.71
C -0.22 0.31 2.60
O -0.84 1.56 2.27
N -1.39 -2.27 -2.61
H -0.97 -0.48 2.52
SMILES: C[C@]1(CC/C=N\O)COCN1

50
C18H27N3O2
H 1.13 2.81 -2.27
H -3.70 -2.34 0.74
H 0.51 -2.80 0.88
C -0.22 -2.16 0.37
H -0.01 3.94 -0.41
C -2.77 -1.79 0.57
O -0.76 0.16 -1.62
C -1.61 -2.79 0.53
C 0.32 -1.97 -1.06
H -2.60 -0.65 4.92
C 0.25 2.33 -1.82
C 1.23 2.41 0.51
C 1.56 0.34 -0.96
C 1.66 -1.19 -1.04
C -2.51 -0.31 3.89
H -2.87 -1.25 -0.37
C -2.31 0.55 1.40
C 0.07 2.85 -0.40
H 0.96 2.69 1.53
N -2.10 1.46 2.35
H 2.28 -1.57 -0.23
N 3.59 2.59 0.00
N -2.71 -1.22 2.94
C -0.65 -1.21 -1.97
H -0.34 -3.94 -1.74
H 0.75 0.58 -2.93
H 2.42 4.26 0.11
H -0.20 -1.22 0.90
H 2.22 0.57 1.08
H -1.64 -1.64 -1.93
C 1.38 0.89 0.46
C -2.21 1.01 3.61
C 0.57 -3.34 -1.69
O 4.60 3.54 -0.26
H 1.31 -3.89 -1.10
H -0.29 -1.28 -3.00
H 5.38 2.98 -0.36
H -2.04 1.73 4.40
H 0.47 0.48 0.91
C 2.47 3.17 0.18
C 0.47 0.83 -1.90
H -1.63 -3.34 1.47
H -1.80 -3.52 -0.26
H 2.51 0.74 -1.33
H 2.18 -1.43 -1.97
H -0.86 2.47 0.02
H -0.61 2.60 -2.44
H -2.22 0.87 0.37
C -2.61 -0.79 1.68
H 0.96 -3.23 -2.71
SMILES: C[C@]1(CCCc2cnccn2)CO[C@H]2CC[C@H](/C=N/O)C[C@H]2C1

25
C8H11N3O2S
H -0.40 2.62 2.23
C 3.03 1.27 0.48
H 0.05 0.45 -0.81
C -0.90 -2.19 -0.54
N -0.61 -1.78 -2.97
H 1.87 2.67 1.65
C -0.66 1.87 1.48
H 1.24 -0.61 -0.06
H 0.05 -2.72 -0.65
H -0.54 -1.51 1.46
H -1.50 1.29 1.85
C 0.31 -0.07 0.12
C -1.30 -1.68 -1.87
C -0.78 -1.07 0.49
C 1.87 1.63 1.34
H 3.14 0.21 0.23
N -2.49 -0.99 -2.09
N -2.53 -0.68 -3.31
C 0.53 0.98 1.20
H -1.64 -2.91 -0.21
H -0.96 2.38 0.56
H -1.74 -0.57 0.58
O 3.83 2.10 0.10
S 1.48 0.44 2.66
O -1.37 -1.15 -3.91
SMILES: C[C@]1(CCCc2nnon2)S[C@H]1C=O

25
C8H11N3O2S
H -1.72 -2.23 -0.76
O 2.17 2.30 -3.10
N 2.95 2.50 -1.97
H -1.20 2.47 -1.18
C -0.30 1.37 0.46
H -1.27 0.01 -0.89
C 0.88 2.47 -1.45
H 0.60 1.44 1.06
H 0.48 -2.19 2.35
H 1.53 -1.58 1.06
C -0.41 0.01 -0.22
N 2.18 2.60 -0.98
C -0.31 2.52 -0.56
H 0.48 -0.17 -0.83
C -1.02 -3.70 0.65
C -1.33 -2.31 0.24
H -1.15 1.50 1.13
C -0.55 -1.14 0.76
C 0.64 -1.37 1.66
H 0.84 -0.47 2.25
O -1.11 -4.63 -0.11
N 0.86 2.29 -2.73
H -0.31 3.47 -0.04
S -2.20 -1.31 1.50
H -0.72 -3.85 1.70
SMILES: C[C@]1(CCCc2nnon2)S[C@@H]1C=O